Bond lengths and angles (calculated, isolated molecules, atoms numbered as in the SMILES, hydrogens last)

CCc1cccc(NC(=O)CN(C)C)c1

bond	length (Å)
C1-C2	1.528
C2-C3	1.505
C3:C4	1.393
C4:C5	1.391
C5:C6	1.386
C6:C7	1.397
C7-N8	1.403
N8-C9	1.359
C9=O10	1.217
C9-C11	1.524
C11-N12	1.453
N12-C13	1.454
N12-C14	1.457
C7:C15	1.394
C15:C3	1.395
C1-H16	1.089
C1-H17	1.089
C1-H18	1.090
C2-H19	1.091
C2-H20	1.091
C4-H21	1.082
C5-H22	1.081
C6-H23	1.083
N8-H24	1.011
C11-H25	1.097
C11-H26	1.092
C13-H27	1.088
C13-H28	1.089
C13-H29	1.099
C14-H30	1.099
C14-H31	1.088
C14-H32	1.089
C15-H33	1.078

angle	value (degrees)
C1-C2-C3	111.6
C2-C3-C4	120.7
C2-C3-C15	119.6
C4-C3-C15	119.7
C3-C4-C5	120.1
C4-C5-C6	120.3
C5-C6-C7	119.9
C6-C7-N8	117.1
C6-C7-C15	119.9
N8-C7-C15	123.0
C7-N8-C9	129.0
N8-C9-O10	126.1
N8-C9-C11	112.9
O10-C9-C11	121.1

O=N[C@H](CC(=O)O)OC(F)(F)F

bond	length (Å)
O1=N2	1.198
N2-C3	1.506
C3-C4	1.509
C4-C5	1.506
C5=O6	1.201
C5-O7	1.343
C3-O8	1.407
O8-C9	1.351
C9-F10	1.334
C9-F11	1.316
C9-F12	1.331
C3-H13	1.091
C4-H14	1.091
C4-H15	1.088
O7-H16	0.966

angle	value (degrees)
O1-N2-C3	114.2
N2-C3-C4	106.5
N2-C3-O8	113.1
C4-C3-O8	108.4
C3-C4-C5	111.1
C4-C5-O6	124.9
C4-C5-O7	111.4
O6-C5-O7	123.7
C3-O8-C9	116.1
O8-C9-F10	112.4
O8-C9-F11	107.9
O8-C9-F12	111.8
F10-C9-F11	109.1
F10-C9-F12	106.9